**Conformers, calculated (isolated molecules, atoms numbered as in the SMILES, hydrogens last, machine-learned potential, ±0.4 kJ/mol)**

COCOCOCc1ccncc1:

conformer: shape, relative energy (kJ/mol)
- 1: C1-O2-C3-O4 -67°; O2-C3-O4-C5 -70°; C3-O4-C5-O6 -72°; O4-C5-O6-C7 -66°; C5-O6-C7-C8 -176°, 0.0
- 2: C1-O2-C3-O4 70°; O2-C3-O4-C5 96°; C3-O4-C5-O6 -60°; O4-C5-O6-C7 -63°; C5-O6-C7-C8 -66°, 5.8
- 3: C1-O2-C3-O4 -70°; O2-C3-O4-C5 -168°; C3-O4-C5-O6 -72°; O4-C5-O6-C7 -66°; C5-O6-C7-C8 90°, 8.1
- 4: C1-O2-C3-O4 -174°; O2-C3-O4-C5 71°; C3-O4-C5-O6 70°; O4-C5-O6-C7 66°; C5-O6-C7-C8 70°, 10.6
- 5: C1-O2-C3-O4 67°; O2-C3-O4-C5 62°; C3-O4-C5-O6 65°; O4-C5-O6-C7 -147°; C5-O6-C7-C8 -68°, 10.6

COCOCS:

- 1: C1-O2-C3-O4 68°; O2-C3-O4-C5 66°; C3-O4-C5-S6 72°; O4-C5-S6-H14 68°, 0.0
- 2: C1-O2-C3-O4 -67°; O2-C3-O4-C5 -59°; C3-O4-C5-S6 -64°; O4-C5-S6-H14 90°, 1.6
- 3: C1-O2-C3-O4 -67°; O2-C3-O4-C5 -70°; C3-O4-C5-S6 91°; O4-C5-S6-H14 -74°, 3.7
- 4: C1-O2-C3-O4 -67°; O2-C3-O4-C5 -67°; C3-O4-C5-S6 178°; O4-C5-S6-H14 69°, 8.6
- 5: C1-O2-C3-O4 67°; O2-C3-O4-C5 67°; C3-O4-C5-S6 173°; O4-C5-S6-H14 75°, 10.0

COc1ccc(COCOCBr)cc1:

- 1: C1-O2-C3-C4 -179°; C5-C6-C7-O8 63°; C6-C7-O8-C9 64°; C7-O8-C9-O10 68°; O8-C9-O10-C11 62°, 0.0
- 2: C1-O2-C3-C4 -180°; C5-C6-C7-O8 106°; C6-C7-O8-C9 -94°; C7-O8-C9-O10 65°; O8-C9-O10-C11 61°, 1.7
- 3: C1-O2-C3-C4 1°; C5-C6-C7-O8 118°; C6-C7-O8-C9 -68°; C7-O8-C9-O10 -73°; O8-C9-O10-C11 171°, 7.8
- 4: C1-O2-C3-C4 1°; C5-C6-C7-O8 -61°; C6-C7-O8-C9 -70°; C7-O8-C9-O10 -74°; O8-C9-O10-C11 170°, 9.2
- 5: C1-O2-C3-C4 -178°; C5-C6-C7-O8 114°; C6-C7-O8-C9 -53°; C7-O8-C9-O10 -61°; O8-C9-O10-C11 158°, 9.5

COc1ccc(COCOCC(C)C)cc1:

- 1: C1-O2-C3-C4 -1°; C5-C6-C7-O8 54°; C6-C7-O8-C9 87°; C7-O8-C9-O10 -64°; O8-C9-O10-C11 -68°, 0.0
- 2: C1-O2-C3-C4 -179°; C5-C6-C7-O8 62°; C6-C7-O8-C9 61°; C7-O8-C9-O10 61°; O8-C9-O10-C11 66°, 0.6
- 3: C1-O2-C3-C4 -178°; C5-C6-C7-O8 117°; C6-C7-O8-C9 -61°; C7-O8-C9-O10 -60°; O8-C9-O10-C11 -66°, 1.4
- 4: C1-O2-C3-C4 1°; C5-C6-C7-O8 -70°; C6-C7-O8-C9 -60°; C7-O8-C9-O10 -60°; O8-C9-O10-C11 -67°, 2.5
- 5: C1-O2-C3-C4 0°; C5-C6-C7-O8 39°; C6-C7-O8-C9 179°; C7-O8-C9-O10 66°; O8-C9-O10-C11 68°, 7.4

COc1ccc(COCOCC(F)F)cc1:

- 1: C1-O2-C3-C4 0°; C5-C6-C7-O8 -113°; C6-C7-O8-C9 65°; C7-O8-C9-O10 67°; O8-C9-O10-C11 70°, 0.0
- 2: C1-O2-C3-C4 0°; C5-C6-C7-O8 64°; C6-C7-O8-C9 60°; C7-O8-C9-O10 62°; O8-C9-O10-C11 63°, 0.8
- 3: C1-O2-C3-C4 180°; C5-C6-C7-O8 -69°; C6-C7-O8-C9 -179°; C7-O8-C9-O10 65°; O8-C9-O10-C11 63°, 3.4
- 4: C1-O2-C3-C4 0°; C5-C6-C7-O8 136°; C6-C7-O8-C9 174°; C7-O8-C9-O10 67°; O8-C9-O10-C11 68°, 5.7
- 5: C1-O2-C3-C4 -180°; C5-C6-C7-O8 -42°; C6-C7-O8-C9 -177°; C7-O8-C9-O10 70°; O8-C9-O10-C11 64°, 5.9

COc1ccc(COCOCC2CCC2)cc1:

- 1: C1-O2-C3-C4 -180°; C5-C6-C7-O8 126°; C6-C7-O8-C9 -88°; C7-O8-C9-O10 63°; O8-C9-O10-C11 69°, 0.0
- 2: C1-O2-C3-C4 -180°; C5-C6-C7-O8 -91°; C6-C7-O8-C9 176°; C7-O8-C9-O10 -67°; O8-C9-O10-C11 -68°, 3.9
- 3: C1-O2-C3-C4 -1°; C5-C6-C7-O8 112°; C6-C7-O8-C9 -65°; C7-O8-C9-O10 -65°; O8-C9-O10-C11 -71°, 4.0
- 4: C1-O2-C3-C4 0°; C5-C6-C7-O8 -91°; C6-C7-O8-C9 -175°; C7-O8-C9-O10 67°; O8-C9-O10-C11 68°, 4.1
- 5: C1-O2-C3-C4 180°; C5-C6-C7-O8 -70°; C6-C7-O8-C9 -63°; C7-O8-C9-O10 -62°; O8-C9-O10-C11 -62°, 5.6